Conformers of CC[C@@H]1CC[C@H](NC(C)=O)C1, calculated (gas phase, atoms numbered as in the SMILES, hydrogens last, ±0.1 kcal/mol)

conformer: shape | ΔE (kcal/mol)
- 1: C1-C2-C3-C4 -64°; C5-C6-N7-C8 75°; C6-N7-C8-C9 -180° | 0.00
- 2: C1-C2-C3-C4 -179°; C5-C6-N7-C8 75°; C6-N7-C8-C9 -179° | 0.00
- 3: C1-C2-C3-C4 -63°; C5-C6-N7-C8 76°; C6-N7-C8-C9 -180° | 0.04
- 4: C1-C2-C3-C4 -177°; C5-C6-N7-C8 79°; C6-N7-C8-C9 177° | 0.08
- 5: C1-C2-C3-C4 -64°; C5-C6-N7-C8 -56°; C6-N7-C8-C9 179° | 0.24